# Conformers, computed (gas phase, atoms numbered as in the SMILES, hydrogens last, from a machine-learned potential, ±0.004 eV)

## CCO[C@H]1COC[C@H](OC)[C@]1(C[C@@H](O)CC)C(=O)OCCN

conformer	shape	energy above the lowest (eV)
1	C1-C2-O3-C4 60°; C2-O3-C4-C5 55°; C7-C8-O9-C10 84°; C8-C11-C12-C13 -101°; C11-C12-C13-O14 41°; O3 on C4 axial; O9 on C8 equatorial; C12 on C11 equatorial; C17 on C11 axial; hydrogen bond O14-H···O9 1.84 Å	0.000
2	C1-C2-O3-C4 173°; C2-O3-C4-C5 81°; C7-C8-O9-C10 84°; C8-C11-C12-C13 168°; C11-C12-C13-O14 45°; O3 on C4 axial; O9 on C8 equatorial; C12 on C11 equatorial; C17 on C11 axial; hydrogen bond O14-H···O18 2.15 Å	0.009
3	C1-C2-O3-C4 179°; C2-O3-C4-C5 77°; C7-C8-O9-C10 76°; C8-C11-C12-C13 -88°; C11-C12-C13-O14 77°; hydrogen bond O14-H···O9 1.82 Å; hydrogen bond N22-H···O6 2.22 Å	0.081
4	C1-C2-O3-C4 178°; C2-O3-C4-C5 89°; C7-C8-O9-C10 97°; C8-C11-C12-C13 -64°; C11-C12-C13-O14 76°	0.122
5	C1-C2-O3-C4 178°; C2-O3-C4-C5 78°; C7-C8-O9-C10 76°; C8-C11-C12-C13 168°; C11-C12-C13-O14 65°	0.156

## CCO[C@H]1COC[C@H](OC)[C@@]1(C[C@@H](O)CC)C(=O)OCCN

conformer	shape	energy above the lowest (eV)
1	C1-C2-O3-C4 -115°; C2-O3-C4-C5 75°; C7-C8-O9-C10 67°; C8-C11-C12-C13 75°; C11-C12-C13-O14 -174°; O3 on C4 equatorial; O9 on C8 axial; C12 on C11 equatorial; C17 on C11 axial; hydrogen bond N22-H···O3 2.28 Å	0.000
2	C1-C2-O3-C4 -160°; C2-O3-C4-C5 -35°; C7-C8-O9-C10 75°; C8-C11-C12-C13 52°; C11-C12-C13-O14 50°; O3 on C4 equatorial; O9 on C8 axial; C12 on C11 equatorial; C17 on C11 axial	0.015
3	C1-C2-O3-C4 172°; C2-O3-C4-C5 75°; C7-C8-O9-C10 142°; C8-C11-C12-C13 -79°; C11-C12-C13-O14 46°; hydrogen bond O14-H···O9 1.88 Å	0.016
4	C1-C2-O3-C4 -73°; C2-O3-C4-C5 117°; C7-C8-O9-C10 74°; C8-C11-C12-C13 153°; C11-C12-C13-O14 70°; hydrogen bond O14-H···O3 1.86 Å	0.021
5	C1-C2-O3-C4 -72°; C2-O3-C4-C5 113°; C7-C8-O9-C10 76°; C8-C11-C12-C13 51°; C11-C12-C13-O14 73°; hydrogen bond O14-H···O18 1.96 Å	0.047

## CCO[C@H]1COC[C@@H](OC)[C@]1(C[C@H](O)CC)C(=O)OCCN

conformer	shape	energy above the lowest (eV)
1	C1-C2-O3-C4 176°; C2-O3-C4-C5 81°; C7-C8-O9-C10 -76°; C8-C11-C12-C13 -62°; C11-C12-C13-O14 -93°; O3 on C4 axial; O9 on C8 axial; C12 on C11 equatorial; C17 on C11 axial; hydrogen bond O14-H···N22 1.91 Å	0.000
2	C1-C2-O3-C4 -179°; C2-O3-C4-C5 84°; C7-C8-O9-C10 -73°; C8-C11-C12-C13 -64°; C11-C12-C13-O14 -81°; hydrogen bond O14-H···N22 1.93 Å	0.018
3	C1-C2-O3-C4 176°; C2-O3-C4-C5 84°; C7-C8-O9-C10 -127°; C8-C11-C12-C13 89°; C11-C12-C13-O14 -70°; hydrogen bond O14-H···O9 1.93 Å; hydrogen bond N22-H···O6 2.21 Å	0.118
4	C1-C2-O3-C4 179°; C2-O3-C4-C5 85°; C7-C8-O9-C10 -161°; C8-C11-C12-C13 48°; C11-C12-C13-O14 -82°; O3 on C4 equatorial; O9 on C8 equatorial; C12 on C11 axial; C17 on C11 equatorial; hydrogen bond O14-H···O9 1.85 Å	0.136
5	C1-C2-O3-C4 175°; C2-O3-C4-C5 78°; C7-C8-O9-C10 -92°; C8-C11-C12-C13 -82°; C11-C12-C13-O14 -75°; hydrogen bond O14-H···N22 1.93 Å	0.147